# Conformers, calculated (isolated molecules, atoms numbered as in the SMILES, hydrogens last, machine-learned potential, ±0.1 kcal/mol)

## O=CCC(=O)C(=O)Cc1ccncc1

conformer	shape	relative energy (kcal/mol)
1	O1-C2-C3-C4 -6°; C2-C3-C4-O5 115°; C3-C4-C6-O7 -18°; C4-C6-C8-C9 -77°; C6-C8-C9-C10 -79°	0.00
2	O1-C2-C3-C4 6°; C2-C3-C4-O5 -110°; C3-C4-C6-O7 10°; C4-C6-C8-C9 -87°; C6-C8-C9-C10 95°	0.02
3	O1-C2-C3-C4 0°; C2-C3-C4-O5 -116°; C3-C4-C6-O7 29°; C4-C6-C8-C9 -176°; C6-C8-C9-C10 104°	0.13

## C#CCC(=O)C(=O)O

conformer	shape	relative energy (kcal/mol)
1	C2-C3-C4-O5 0°; C3-C4-C6-O7 0°; C4-C6-O8-H12 0°; hydrogen bond O8-H···O5 2.03 Å	0.00
2	C2-C3-C4-O5 -104°; C3-C4-C6-O7 8°; C4-C6-O8-H12 -1°; hydrogen bond O8-H···O5 2.05 Å	0.86
3	C2-C3-C4-O5 0°; C3-C4-C6-O7 0°; C4-C6-O8-H12 180°	2.56
4	C2-C3-C4-O5 -117°; C3-C4-C6-O7 27°; C4-C6-O8-H12 -178°	2.70
5	C2-C3-C4-O5 -125°; C3-C4-C6-O7 -144°; C4-C6-O8-H12 180°	3.98

## N#CCCC(=O)C(=O)O

conformer	shape	relative energy (kcal/mol)
1	C2-C3-C4-C5 180°; C3-C4-C5-O6 0°; C4-C5-C7-O8 0°; C5-C7-O9-H14 0°; hydrogen bond O9-H···O6 2.04 Å	0.00
2	C2-C3-C4-C5 69°; C3-C4-C5-O6 9°; C4-C5-C7-O8 0°; C5-C7-O9-H14 0°; hydrogen bond O9-H···O6 2.05 Å	0.18
3	C2-C3-C4-C5 -58°; C3-C4-C5-O6 116°; C4-C5-C7-O8 -3°; C5-C7-O9-H14 0°; hydrogen bond O9-H···O6 2.04 Å	1.10
4	C2-C3-C4-C5 178°; C3-C4-C5-O6 -109°; C4-C5-C7-O8 0°; C5-C7-O9-H14 0°; hydrogen bond O9-H···O6 2.03 Å	1.42
5	C2-C3-C4-C5 -180°; C3-C4-C5-O6 1°; C4-C5-C7-O8 0°; C5-C7-O9-H14 -180°	1.90

## O=C(O)C(=O)CB(O)O

conformer	shape	relative energy (kcal/mol)
1	O1-C2-O3-H10 178°; O1-C2-C4-O5 -175°; C2-C4-C6-B7 -69°; C4-C6-B7-O8 59°; C6-B7-O8-H13 -1°; hydrogen bond O3-H···O5 1.98 Å; hydrogen bond O8-H···O1 1.91 Å	0.00
2	O1-C2-O3-H10 178°; O1-C2-C4-O5 -176°; C2-C4-C6-B7 -71°; C4-C6-B7-O8 -118°; C6-B7-O8-H13 2°; hydrogen bond O3-H···O5 1.99 Å; hydrogen bond O9-H···O1 1.95 Å	2.83
3	O1-C2-O3-H10 180°; O1-C2-C4-O5 179°; C2-C4-C6-B7 -69°; C4-C6-B7-O8 162°; C6-B7-O8-H13 -4°; hydrogen bond O3-H···O5 2.01 Å	3.11
4	O1-C2-O3-H10 0°; O1-C2-C4-O5 -178°; C2-C4-C6-B7 -164°; C4-C6-B7-O8 -11°; C6-B7-O8-H13 1°; hydrogen bond O8-H···O5 1.95 Å	4.27

## O=C(O)C(=O)CC1CC1

conformer	shape	relative energy (kcal/mol)
1	O1-C2-O3-H10 179°; O1-C2-C4-O5 -177°; C2-C4-C6-C7 88°; C4-C6-C7-C8 -83°; hydrogen bond O3-H···O5 2.00 Å	0.00
2	O1-C2-O3-H10 -180°; O1-C2-C4-O5 178°; C2-C4-C6-C7 -72°; C4-C6-C7-C8 -145°; hydrogen bond O3-H···O5 2.01 Å	0.11
3	O1-C2-O3-H10 180°; O1-C2-C4-O5 -179°; C2-C4-C6-C7 -174°; C4-C6-C7-C8 87°; hydrogen bond O3-H···O5 2.01 Å	0.20

## O=C(O)C(=O)C[N+](=O)[O-]

conformer	shape	relative energy (kcal/mol)
1	O1-C2-O3-H10 180°; O1-C2-C4-O5 180°; C2-C4-C6-N7 180°; C4-C6-N7-O8 -89°; hydrogen bond O3-H···O5 2.09 Å	0.00
2	O1-C2-O3-H10 -178°; O1-C2-C4-O5 170°; C2-C4-C6-N7 -65°; C4-C6-N7-O8 164°; hydrogen bond O3-H···O5 2.11 Å	0.33
3	O1-C2-O3-H10 1°; O1-C2-C4-O5 157°; C2-C4-C6-N7 -58°; C4-C6-N7-O8 -19°	1.31